Reaction enthalpies from bond strengths, computed (gas phase, 298.15 K, bond dissociation enthalpies in kJ/mol, ±2 kJ/mol)

CC#CC1C(=O)NC(=O)C1C#N + CCl -> CC#CC + N#CC1C(=O)NC(=O)C1Cl: ΔH 8.8 kJ/mol
  broken: C-C in CC#CC1C(=O)NC(=O)C1C#N 494.5, C-Cl in CCl 349.7
  formed: C-C in CC#CC 523.6, C-Cl in N#CC1C(=O)NC(=O)C1Cl 311.8

O=C(CS)OCC1CC1 + [H][H] -> S + CC(=O)OCC1CC1: ΔH -67.6 kJ/mol
  broken: S-C in O=C(CS)OCC1CC1 289.7, H-H in [H][H] 435.4
  formed: S-H in S 380.5, C-H in CC(=O)OCC1CC1 412.2